Calculated positions (Å), a relaxed molecule. Atoms in the order of the SMILES, hydrogens last

atom,x (Å),y (Å),z (Å)
C1,0.341,2.000,1.634
C2,-0.261,0.879,0.836
O3,-1.436,0.797,0.577
C4,0.722,-0.176,0.338
N5,0.080,-1.147,-0.527
C6,-0.487,-2.235,0.025
N7,-0.920,-3.172,0.551
C8,-0.237,-0.737,-1.813
O9,0.150,0.301,-2.277
O10,-0.978,-1.651,-2.443
H11,0.917,2.639,0.964
H12,-0.447,2.582,2.101
H13,1.026,1.616,2.390
H14,1.524,0.306,-0.218
H15,1.158,-0.702,1.187
H16,-1.152,-1.299,-3.323

Bonds of each atom but hydrogen, with their lengths:
C1: C2 1.502, H11 1.090, H12 1.085, H13 1.090
C2: C1 1.502, O3 1.206, C4 1.526
O3: C2 1.206
C4: C2 1.526, N5 1.450, H14 1.088, H15 1.090
N5: C4 1.450, C6 1.345, C8 1.387
C6: N5 1.345, N7 1.159
N7: C6 1.159
C8: N5 1.387, O9 1.201, O10 1.335
O9: C8 1.201
O10: C8 1.335, H16 0.964

Double bonds: C2=O3, C8=O9
Triple bond: C6#N7

SMILES: CC(=O)CN(C#N)C(=O)O